Computed geometry (isolated molecules, Å, at the energy minimum)

23
C10H11NO
H 1.456 1.583 3.137
C -0.175 -0.287 0.563
H 0.398 0.443 -4.188
H 0.685 -2.467 -1.898
C -0.449 0.818 -0.245
C 0.243 -1.467 -0.064
C 0.185 -0.530 -3.749
O -0.273 -2.237 3.441
H -0.735 0.952 3.786
C 0.360 -1.540 -1.443
H 0.974 -1.219 -4.046
H -0.539 1.613 -2.229
C -0.488 1.132 2.741
H 0.485 -2.338 0.534
H 0.933 2.193 1.732
C -0.320 0.739 -1.629
C -0.321 -0.198 2.025
H -0.749 -0.891 -4.183
C -0.292 -1.288 2.767
H -1.343 1.656 2.312
N 0.662 2.024 2.692
C 0.080 -0.438 -2.254
H -0.777 1.749 0.196

Structure: Cc1ccc(C(=C=O)CN)cc1